Heats of reaction, calculated (isolated molecules, 298.15 K, ±0.02 eV)

| reaction | heat of reaction (eV) |
| --- | --- |
| ON=CC1(S)CC1 + hydrogen, [H][H] = CC(C)(S)C=NO | -1.647 |
| ON=CC1(S)CC1 + hydrogen, [H][H] = ONCC1(S)CC1 | -0.665 |
| CC(=O)OC1C=C1 + water, O = acetic acid, CC(=O)O + OC1C=C1 | 0.132 |
| CC(=O)OC1C=C1 + methane, C = ethane, CC + O=COC1C=C1 | 0.423 |
| OCC1CCCC(F)O1 + chlorine, ClCl = OCC1CCCC(F)(Cl)O1 + hydrogen chloride, Cl | -1.387 |
| OCC1CCCC(F)O1 = O=CC1CCCC(F)O1 + hydrogen, [H][H] | 0.890 |
| CC(F)CC(C)(C)C + chlorine, ClCl = CC(F)CC(C)(C)CCl + hydrogen chloride, Cl | -1.262 |
| CC(F)CC(C)(C)C + methane, C = ethane, CC + CC(C)CC(C)F | 0.165 |
| C=CSC(C=C)B(O)O + chlorine, ClCl = C=CSC(Cl)(C=C)B(O)O + hydrogen chloride, Cl | -1.219 |
| C=CSC(C=C)B(O)O + hydrogen chloride, Cl = C=CSC(B(O)O)C(C)Cl | -0.757 |
| COCN=CC[N+](=O)[O-] + chlorine, ClCl = O=[N+]([O-])CC=NCOCCl + hydrogen chloride, Cl | -1.355 |
| COCN=CC[N+](=O)[O-] + hydrogen, [H][H] = COCNCC[N+](=O)[O-] | -1.121 |